## Computed enthalpies of isomers (isolated molecules, 298.15 K, from a machine-learned potential, ±0.011 eV)

### C6H8N2O2

isomer	ΔH relative to the lowest isomer listed (eV)
CC(=O)N/C=C\[C@@H](O)C#N	0.000
CC(=O)N/C=C/[C@@H](O)C#N	0.050

### C5H4N2

isomer	ΔH relative to the lowest isomer listed (eV)
N#Cc1cc[nH]c1	0.000
N#Cc1ccc[nH]1	0.059
N#Cn1cccc1	0.718
C#Cc1cnc[nH]1	1.388
C#Cc1c[nH]cn1	1.422
C#Cc1ncc[nH]1	1.439
C#Cc1ccn[nH]1	1.887
C#Cc1cc[nH]n1	1.917